Effects of one substituent (calculated, gas phase, 298.15 K, from a machine-learned potential, ±0.5 kcal/mol):

Bond dissociation enthalpy

| substituent | molecule | product | bond dissociation enthalpy (kcal/mol) |
| --- | --- | --- | --- |
| acetoxy | CC(=O)Oc1ncccc1C(C)C | CC(=O)Oc1n[c]ccc1C(C)C + [H] | 108.4 |
| phenoxy | CC(C)c1cccnc1Oc1ccccc1 | CC(C)c1cc[c]nc1Oc1ccccc1 + [H] | 108.3 |
| hydroxy | CC(C)c1cccnc1O | CC(C)c1cc[c]nc1O + [H] | 108.4 |
| aminomethyl | CC(C)c1cccnc1CN | CC(C)c1cc[c]nc1CN + [H] | 107.2 |
| 2-hydroxyethyl | CC(C)c1cccnc1CCO | CC(C)c1cc[c]nc1CCO + [H] | 107.9 |
| carbamoyl | CC(C)c1cccnc1C(N)=O | CC(C)c1cc[c]nc1C(N)=O + [H] | 107.9 |
| methyl | Cc1ncccc1C(C)C | Cc1n[c]ccc1C(C)C + [H] | 107.0 |
| vinyl | C=Cc1ncccc1C(C)C | C=Cc1n[c]ccc1C(C)C + [H] | 106.8 |
| 4-aminophenyl | CC(C)c1cccnc1-c1ccc(N)cc1 | CC(C)c1cc[c]nc1-c1ccc(N)cc1 + [H] | 106.7 |
| ethyl | CCc1ncccc1C(C)C | CCc1n[c]ccc1C(C)C + [H] | 107.0 |
| nitroamino | CC(C)c1cccnc1N[N+](=O)[O-] | CC(C)c1cc[c]nc1N[N+](=O)[O-] + [H] | 108.8 |
| methoxy | COc1ncccc1C(C)C | COc1n[c]ccc1C(C)C + [H] | 108.3 |
| methylsulfonyloxy | CC(C)c1cccnc1OS(C)(=O)=O | CC(C)c1cc[c]nc1OS(C)(=O)=O + [H] | 108.9 |
| H | CC(C)c1cccnc1 (3-isopropylpyridine) | CC(C)c1cc[c]nc1 + [H] | 107.4 |
| trifluoromethyl | CC(C)c1cccnc1C(F)(F)F | CC(C)c1cc[c]nc1C(F)(F)F + [H] | 108.1 |
| dimethylamino | CC(C)c1cccnc1N(C)C | CC(C)c1cc[c]nc1N(C)C + [H] | 107.0 |
| mercapto | CC(C)c1cccnc1S | CC(C)c1cc[c]nc1S + [H] | 108.1 |
| phosphonooxy | CC(C)c1cccnc1OP(=O)(O)O | CC(C)c1cc[c]nc1OP(=O)(O)O + [H] | 110.3 |
| chloromethyl | CC(C)c1cccnc1CCl | CC(C)c1cc[c]nc1CCl + [H] | 107.7 |
| dimethoxyphosphoryl | COP(=O)(OC)c1ncccc1C(C)C | COP(=O)(OC)c1n[c]ccc1C(C)C + [H] | 107.6 |

Proton affinity

| substituent | molecule | product | proton affinity (kcal/mol) |
| --- | --- | --- | --- |
| hydroxy | C=Cc1ccnc(O)n1 | C=Cc1cc[nH+]c(O)n1 | 220.2 |
| carboxy | C=Cc1ccnc(C(=O)O)n1 | C=Cc1cc[nH+]c(C(=O)O)n1 | 218.0 |
| ethynyl | C#Cc1nccc(C=C)n1 | C#Cc1nc(C=C)cc[nH+]1 | 219.9 |
| isopropyl | C=Cc1ccnc(C(C)C)n1 | C=Cc1cc[nH+]c(C(C)C)n1 | 225.3 |
| methyl | C=Cc1ccnc(C)n1 | C=Cc1cc[nH+]c(C)n1 | 223.2 |
| tert-butyl | C=Cc1ccnc(C(C)(C)C)n1 | C=Cc1cc[nH+]c(C(C)(C)C)n1 | 227.1 |
| methylsulfonyl | C=Cc1ccnc(S(C)(=O)=O)n1 | C=Cc1cc[nH+]c(S(C)(=O)=O)n1 | 215.5 |
| fluoro | C=Cc1ccnc(F)n1 | C=Cc1cc[nH+]c(F)n1 | 210.4 |
| mercapto | C=Cc1ccnc(S)n1 | C=Cc1cc[nH+]c(S)n1 | 218.5 |
| phenyl | C=Cc1ccnc(-c2ccccc2)n1 | C=Cc1cc[nH+]c(-c2ccccc2)n1 | 224.6 |
| cyclopropyl | C=Cc1ccnc(C2CC2)n1 | C=Cc1cc[nH+]c(C2CC2)n1 | 223.5 |
| dimethylamino | C=Cc1ccnc(N(C)C)n1 | C=Cc1cc[nH+]c(N(C)C)n1 | 229.9 |
| cyano | C=Cc1ccnc(C#N)n1 | C=Cc1cc[nH+]c(C#N)n1 | 206.2 |
| bromo | C=Cc1ccnc(Br)n1 | C=Cc1cc[nH+]c(Br)n1 | 215.2 |
| ethyl | C=Cc1ccnc(CC)n1 | C=Cc1cc[nH+]c(CC)n1 | 224.3 |
| chloro | C=Cc1ccnc(Cl)n1 | C=Cc1cc[nH+]c(Cl)n1 | 214.3 |
| benzyl | C=Cc1ccnc(Cc2ccccc2)n1 | C=Cc1cc[nH+]c(Cc2ccccc2)n1 | 228.8 |
| trifluoromethyl | C=Cc1ccnc(C(F)(F)F)n1 | C=Cc1cc[nH+]c(C(F)(F)F)n1 | 210.7 |
| aminomethyl | C=Cc1ccnc(CN)n1 | C=Cc1cc[nH+]c(CN)n1 | 231.3 |
| vinyl | C=Cc1ccnc(C=C)n1 | C=Cc1cc[nH+]c(C=C)n1 | 223.2 |
| carbamoyl | C=Cc1ccnc(C(N)=O)n1 | C=Cc1cc[nH+]c(C(N)=O)n1 | 224.6 |
| H | C=Cc1ccncn1 | C=Cc1cc[nH+]cn1 | 218.6 |
| formyl | C=Cc1ccnc(C=O)n1 | C=Cc1cc[nH+]c(C=O)n1 | 219.0 |
| methylthio | C=Cc1ccnc(SC)n1 | C=Cc1cc[nH+]c(SC)n1 | 223.2 |
| acetyl | C=Cc1ccnc(C(C)=O)n1 | C=Cc1cc[nH+]c(C(C)=O)n1 | 223.8 |
| hydroxymethyl | C=Cc1ccnc(CO)n1 | C=Cc1cc[nH+]c(CO)n1 | 225.1 |
| methoxycarbonyl | C=Cc1ccnc(C(=O)OC)n1 | C=Cc1cc[nH+]c(C(=O)OC)n1 | 224.1 |
| acetoxy | C=Cc1ccnc(OC(C)=O)n1 | C=Cc1cc[nH+]c(OC(C)=O)n1 | 223.2 |
| amino | C=Cc1ccnc(N)n1 | C=Cc1cc[nH+]c(N)n1 | 223.7 |
| nitro | C=Cc1ccnc([N+](=O)[O-])n1 | C=Cc1cc[nH+]c([N+](=O)[O-])n1 | 208.2 |
| methoxy | C=Cc1ccnc(OC)n1 | C=Cc1cc[nH+]c(OC)n1 | 224.8 |